Torsional profiles (computed, isolated molecules, the rest relaxed at each angle, atoms numbered as in the SMILES, hydrogens last, ±0.4 kJ/mol)

COC(=O)[C@@H]1CC=CC(=O)C1

| O2-C3-C5-C6 angle (degrees) | relative energy (kJ/mol) |
| --- | --- |
| -150 | 0.1 |
| -120 | 1.1 |
| -90 | 1.1 |
| -60 | 1.3 |
| -30 | 3.9 |
| 0 | 5.7 |
| 30 | 5.2 |
| 60 | 4.2 |
| 90 | 4.2 |
| 120 | 4.3 |
| 150 | 3.2 |
| 180 | 0.6 |

CC(=O)O[C@@H]1CC=CC(=O)C1

| C1-C2-O4-C5 angle (degrees) | relative energy (kJ/mol) |
| --- | --- |
| -150 | 10.3 |
| -120 | 37.1 |
| -90 | 52.5 |
| -60 | 48.8 |
| -30 | 39.0 |
| 0 | 37.6 |
| 30 | 45.3 |
| 60 | 54.6 |
| 90 | 56.8 |
| 120 | 36.1 |
| 150 | 10.6 |
| 180 | 0.0 |

Cl[C@@H]1CC[C@@H]1c1ccccc1

| C4-C5-C6-C7 angle (degrees) | relative energy (kJ/mol) |
| --- | --- |
| -150 | 0.7 |
| -120 | 9.3 |
| -90 | 14.6 |
| -60 | 6.0 |
| -30 | 0.1 |
| 0 | 0.4 |
| 30 | 0.5 |
| 60 | 8.5 |
| 90 | 14.3 |
| 120 | 5.0 |
| 150 | 0.1 |
| 180 | 0.4 |

O=C=NCc1ccncc1

| C2-N3-C4-C5 angle (degrees) | relative energy (kJ/mol) |
| --- | --- |
| -150 | 4.4 |
| -120 | 3.7 |
| -90 | 2.3 |
| -60 | 0.8 |
| -30 | 0.1 |
| 0 | 0.0 |
| 30 | 0.1 |
| 60 | 0.8 |
| 90 | 2.3 |
| 120 | 3.7 |
| 150 | 4.4 |
| 180 | 4.7 |

CP(C)[C@@H]1CC[C@@H](c2cccs2)C1=O

| C6-C7-C8-C9 angle (degrees) | relative energy (kJ/mol) |
| --- | --- |
| -150 | 0.2 |
| -120 | 0.5 |
| -90 | 2.0 |
| -60 | 2.8 |
| -30 | 0.6 |
| 0 | 0.4 |
| 30 | 1.6 |
| 60 | 2.3 |
| 90 | 1.1 |
| 120 | 1.2 |
| 150 | 1.2 |
| 180 | 1.3 |

CS(=O)(=O)CS

| C1-S2-C5-S6 angle (degrees) | relative energy (kJ/mol) |
| --- | --- |
| -150 | 13.7 |
| -120 | 21.5 |
| -90 | 7.8 |
| -60 | 0.0 |
| -30 | 9.9 |
| 0 | 20.0 |
| 30 | 9.9 |
| 60 | 0.0 |
| 90 | 7.8 |
| 120 | 21.5 |
| 150 | 13.7 |
| 180 | 8.8 |